Conformers, computed (gas phase, atoms numbered as in the SMILES, hydrogens last, ±0.004 eV)

**NC(=O)[C@H]1CCC=C[C@@H]1Cl**

conformer: shape | relative energy (eV)
1: H11-N1-C2-O3 -11°; N1-C2-C4-C5 119° | 0.000
2: H11-N1-C2-O3 161°; N1-C2-C4-C5 -142° | 0.057
3: H11-N1-C2-O3 -9°; N1-C2-C4-C5 59° | 0.069
4: H11-N1-C2-O3 -8°; N1-C2-C4-C5 -104° | 0.081
5: H11-N1-C2-O3 9°; N1-C2-C4-C5 178° | 0.101

**CC#C[C@H](C#N)C[SiH3]**

conformer: shape; relative energy (eV)
1: C3-C4-C7-Si8 -57°; 0.000
2: C3-C4-C7-Si8 54°; 0.019
3: C3-C4-C7-Si8 -177°; 0.026

**NCC(=O)C1(C(=O)C(F)(F)Oc2ncon2)CCC1**

conformer: shape | relative energy (eV)
1: H20-N1-C2-C3 46°; N1-C2-C3-O4 -10°; C2-C3-C5-C6 -53°; C3-C5-C6-O7 81°; C5-C6-C8-F9 157° | 0.000
2: H20-N1-C2-C3 57°; N1-C2-C3-O4 3°; C2-C3-C5-C6 -46°; C3-C5-C6-O7 112°; C5-C6-C8-F9 -69° | 0.042
3: H20-N1-C2-C3 -82°; N1-C2-C3-O4 117°; C2-C3-C5-C6 34°; C3-C5-C6-O7 -104°; C5-C6-C8-F9 -150° | 0.105
4: H20-N1-C2-C3 55°; N1-C2-C3-O4 3°; C2-C3-C5-C6 -136°; C3-C5-C6-O7 -127°; C5-C6-C8-F9 -94° | 0.124
5: H20-N1-C2-C3 -75°; N1-C2-C3-O4 -135°; C2-C3-C5-C6 45°; C3-C5-C6-O7 -100°; C5-C6-C8-F9 -90°; hydrogen bond N1-H···O7 2.28 Å | 0.167